# Isomers, computed (isolated molecules, 298.15 K)

## C9H8O2S (±2 kJ/mol)

isomer,enthalpy above the lowest of these (kJ/mol)
C=C(/C=C/C(=O)O)c1cccs1,0
COc1cc2ccc(S)cc2o1,19
O=C(C(=O)C1CC1)c1cccs1,69
O=C=C(CS)Oc1ccccc1,123
C#Cc1ccc(S(C)(=O)=O)cc1,142

## C8H14FNO3S (±3 kJ/mol)

isomer,enthalpy above the lowest of these (kJ/mol)
CS[C@H]1CCO[C@@]1(F)N[C@H](C)C(=O)O,0
OCCOCN1CC[C@]2(F)OCS[C@H]12,153

## C7H11NO2S (±0.9 kJ/mol)

isomer,enthalpy above the lowest of these (kJ/mol)
O=[N+]([O-])[C@]12CCCC[C@H]1CS2,0
O=[N+]([O-])[C@]12CCCC[C@@H]1CS2,28